**Computed electron affinities of radicals (gas phase, 298.15 K, machine-learned potential, ±0.5 kcal/mol)**

{"radical": "CC(C)(C)C1=NN=C[N]1", "anion": "CC(C)(C)c1nnc[n-]1", "electron_affinity_kcal_per_mol": 76.2}